## Interaction energies (computed, isolated molecules, molecules kept rigid in the shapes that they have in contact, zero with the same shapes far apart, from a machine-learned potential, ±0.4 kJ/mol)

### N/C=C/CBr and hydrogen bromide (Br), N···Br

| distance (Å) | energy (kJ/mol) |
| --- | --- |
| 2.92 | -11 |
| 3.12 | -23 |
| 3.32 | -26 |
| 3.52 | -24 |
| 3.72 | -21 |
| 4.02 | -16 |
| 4.32 | -12 |
| 4.82 | -7 |
| 5.32 | -4 |
| 6.32 | -1 |
| 7.32 | -1 |
| 9.32 | 0 |

### CC(C)C(Cl)Cl and methanol (CO), Cl···H

| distance (Å) | energy (kJ/mol) |
| --- | --- |
| 2.19 | -9 |
| 2.39 | -18 |
| 2.59 | -20 |
| 2.79 | -19 |
| 2.99 | -17 |
| 3.29 | -13 |
| 3.59 | -10 |
| 4.09 | -6 |
| 4.59 | -4 |
| 5.59 | -2 |
| 6.59 | -1 |
| 8.59 | 0 |

### C[C@@H](Br)[C@@H]1CO1 and dimethyl sulfide (CSC), C···S

| distance (Å) | energy (kJ/mol) |
| --- | --- |
| 3.29 | -9 |
| 3.49 | -17 |
| 3.69 | -19 |
| 3.89 | -18 |
| 4.09 | -16 |
| 4.39 | -12 |
| 4.69 | -9 |
| 5.19 | -6 |
| 5.69 | -4 |
| 6.69 | -1 |
| 7.69 | -1 |
| 9.69 | 0 |

### CC[C@@H](C)N and hydrogen fluoride (F), N···H

| distance (Å) | energy (kJ/mol) |
| --- | --- |
| 1.25 | -15 |
| 1.45 | -55 |
| 1.65 | -63 |
| 1.85 | -59 |
| 2.05 | -51 |
| 2.35 | -38 |
| 2.65 | -27 |
| 3.15 | -16 |
| 3.65 | -10 |
| 4.65 | -4 |
| 5.65 | -2 |
| 7.65 | -1 |

### formamide (NC=O) and aniline (Nc1ccccc1), H···N

| distance (Å) | energy (kJ/mol) |
| --- | --- |
| 1.70 | -22 |
| 1.90 | -37 |
| 2.10 | -41 |
| 2.30 | -39 |
| 2.50 | -34 |
| 2.80 | -27 |
| 3.10 | -21 |
| 3.60 | -13 |
| 4.10 | -8 |
| 5.10 | -4 |
| 6.10 | -2 |
| 8.10 | -1 |

### C#C[SiH2]OC and ethylene (C=C), Si···C

| distance (Å) | energy (kJ/mol) |
| --- | --- |
| 3.75 | -5 |
| 3.95 | -9 |
| 4.15 | -9 |
| 4.35 | -9 |
| 4.55 | -8 |
| 4.85 | -6 |
| 5.15 | -5 |
| 5.65 | -3 |
| 6.15 | -2 |
| 7.15 | -1 |
| 8.15 | 0 |
| 10.15 | 0 |